**Conformers (computed, isolated molecules, atoms numbered as in the SMILES, hydrogens last, ±0.1 kcal/mol)**

COP(=O)(OC)OCNC(C)=O:

conformer,shape,ΔE (kcal/mol)
1,C1-O2-P3-O4 43°; O2-P3-O5-C6 -57°; O2-P3-O7-C8 -87°; P3-O7-C8-N9 -72°; O7-C8-N9-C10 -90°; hydrogen bond N9-H···O4 2.26 Å,0.00
2,C1-O2-P3-O4 -174°; O2-P3-O5-C6 172°; O2-P3-O7-C8 -77°; P3-O7-C8-N9 172°; O7-C8-N9-C10 -79°,1.67
3,C1-O2-P3-O4 179°; O2-P3-O5-C6 177°; O2-P3-O7-C8 -129°; P3-O7-C8-N9 -159°; O7-C8-N9-C10 78°,2.40
4,C1-O2-P3-O4 50°; O2-P3-O5-C6 -163°; O2-P3-O7-C8 -50°; P3-O7-C8-N9 159°; O7-C8-N9-C10 -82°,2.49
5,C1-O2-P3-O4 40°; O2-P3-O5-C6 -56°; O2-P3-O7-C8 -76°; P3-O7-C8-N9 166°; O7-C8-N9-C10 -74°,3.82

CC(C)/C=C(/O)CC1CCC1:

conformer,shape,ΔE (kcal/mol)
1,C1-C2-C4-C5 119°; C4-C5-O6-H20 -2°; C4-C5-C7-C8 105°; C5-C7-C8-C9 -69°,0.00
2,C1-C2-C4-C5 122°; C4-C5-O6-H20 2°; C4-C5-C7-C8 -93°; C5-C7-C8-C9 -171°,0.71
3,C1-C2-C4-C5 -122°; C4-C5-O6-H20 2°; C4-C5-C7-C8 -86°; C5-C7-C8-C9 -170°,0.71
4,C1-C2-C4-C5 -105°; C4-C5-O6-H20 1°; C4-C5-C7-C8 -94°; C5-C7-C8-C9 56°,0.78

CC(C)/C=C(\O)CC1CCC1:

conformer,shape,ΔE (kcal/mol)
1,C1-C2-C4-C5 -114°; C4-C5-O6-H20 0°; C4-C5-C7-C8 -113°; C5-C7-C8-C9 172°,0.00
2,C1-C2-C4-C5 114°; C4-C5-O6-H20 -1°; C4-C5-C7-C8 -113°; C5-C7-C8-C9 -177°,0.61
3,C1-C2-C4-C5 116°; C4-C5-O6-H20 0°; C4-C5-C7-C8 113°; C5-C7-C8-C9 -73°,0.65
4,C1-C2-C4-C5 -122°; C4-C5-O6-H20 176°; C4-C5-C7-C8 110°; C5-C7-C8-C9 -174°,1.12
5,C1-C2-C4-C5 -120°; C4-C5-O6-H20 0°; C4-C5-C7-C8 101°; C5-C7-C8-C9 -54°,1.21

C=CC(=C)F:

conformer,shape,ΔE (kcal/mol)
1,C1-C2-C3-C4 -180°,0.00
2,C1-C2-C3-C4 29°,2.81

C#CC/C=N/CC#C:

conformer,shape,ΔE (kcal/mol)
1,C2-C3-C4-N5 129°; C4-N5-C6-C7 -117°,0.00
2,C2-C3-C4-N5 -130°; C4-N5-C6-C7 -120°,0.16
3,C2-C3-C4-N5 2°; C4-N5-C6-C7 -118°,1.70
4,C2-C3-C4-N5 1°; C4-N5-C6-C7 179°,3.82

C#CC/C=N\CC#C:

conformer,shape,ΔE (kcal/mol)
1,C2-C3-C4-N5 -157°; C4-N5-C6-C7 -67°,0.00
2,C2-C3-C4-N5 -103°; C4-N5-C6-C7 -78°,0.57
3,C2-C3-C4-N5 -106°; C4-N5-C6-C7 176°,2.05